# Calculated geometry (gas phase, Å, at the energy minimum)

## COC(=O)[C@H]1CC[C@@H](N)NC1, C7H14N2O2

Rotational constants (GHz): 2.527, 0.611, 0.556

25
COC(=O)[C@H]1CC[C@@H](N)NC1 C7H14N2O2
C -0.7341 -2.7204 2.8934
O -0.0757 -1.6744 2.1729
C -0.8943 -0.9127 1.4241
O -2.0849 -1.0916 1.3648
C -0.1288 0.1634 0.6995
C 0.9513 -0.4325 -0.2091
C 1.6811 0.6856 -0.9455
C 0.7154 1.6008 -1.6871
N 0.1021 0.8524 -2.7929
N -0.2743 2.0945 -0.7486
C -1.0656 1.0413 -0.1144
H -1.2667 -3.3752 2.2089
H -1.4411 -2.3020 3.6054
H 0.0532 -3.2595 3.4077
H 0.3632 0.7782 1.4589
H 1.6543 -1.0196 0.3793
H 0.4757 -1.1004 -0.9297
H 2.2360 1.2943 -0.2303
H 2.4020 0.2671 -1.6504
H 1.2644 2.4788 -2.0422
H 0.8183 0.4765 -3.4021
H -0.4660 1.4705 -3.3582
H -0.8840 2.7593 -1.2053
H -1.5995 0.4156 -0.8346
H -1.8021 1.5098 0.5356

## COC(=O)[C@H]1CC[C@H](/N=C\c2ccccc2)[C@H]2C[C@@H](C(C)C)[C@H]21, C20H27NO2

Rotational constants (GHz): 0.539, 0.127, 0.114

50
COC(=O)[C@H]1CC[C@H](/N=C\c2ccccc2)[C@H]2C[C@@H](C(C)C)[C@H]21 C20H27NO2
C -1.0011 -3.6618 -3.6415
O -0.4231 -2.8011 -2.6563
C -0.7593 -1.5028 -2.7851
O -1.4927 -1.1029 -3.6547
C -0.0767 -0.6564 -1.7410
C -0.2567 0.8289 -2.0293
C 0.6106 1.7052 -1.1097
C 1.0344 1.0457 0.2149
N 2.2825 0.3239 -0.0160
C 3.2879 0.4728 0.7525
C 3.4571 1.3042 1.9713
C 2.5022 1.3960 2.9870
C 2.7467 2.1720 4.1139
C 3.9424 2.8705 4.2390
C 4.9055 2.7746 3.2402
C 4.6680 1.9845 2.1231
C 0.0026 0.0446 0.7059
C -1.4597 0.5192 0.8472
C -1.9135 -0.8167 0.2167
C -3.1373 -0.8535 -0.6841
C -4.3182 -0.1874 0.0140
C -3.4902 -2.2914 -1.0501
C -0.4559 -1.0470 -0.3046
H -0.6507 -4.6590 -3.4002
H -2.0867 -3.6149 -3.5986
H -0.6749 -3.3691 -4.6363
H 0.9884 -0.8911 -1.8214
H -1.3092 1.0901 -1.9273
H -0.0055 1.0227 -3.0709
H 0.0752 2.6273 -0.8809
H 1.5238 1.9987 -1.6272
H 1.1550 1.8352 0.9630
H 4.1881 -0.0666 0.4578
H 1.5778 0.8425 2.9103
H 2.0035 2.2276 4.8967
H 4.1272 3.4767 5.1142
H 5.8414 3.3064 3.3352
H 5.4234 1.8958 1.3529
H 0.3489 -0.4258 1.6276
H -1.8151 0.7435 1.8515
H -1.6772 1.3706 0.2026
H -2.0758 -1.5357 1.0273
H -2.9259 -0.3023 -1.6032
H -5.2104 -0.2253 -0.6114
H -4.1121 0.8577 0.2444
H -4.5442 -0.7004 0.9516
H -2.6313 -2.8306 -1.4470
H -3.8333 -2.8270 -0.1621
H -4.2874 -2.3237 -1.7927
H -0.0684 -2.0447 -0.1092

## COC(=O)[C@H]1CC[C@H](NC(=O)N[C@H]2C[C@H]3CCCC[C@]3(SC)C2)O1, C17H28N2O4S

Rotational constants (GHz): 0.688, 0.080, 0.076

52
COC(=O)[C@H]1CC[C@H](NC(=O)N[C@H]2C[C@H]3CCCC[C@]3(SC)C2)O1 C17H28N2O4S
C -2.2524 -7.5351 -0.3837
O -1.6740 -6.2352 -0.5571
C -2.1275 -5.5738 -1.6249
O -2.9551 -6.0049 -2.3882
C -1.5443 -4.1778 -1.7584
C -2.4540 -3.1526 -1.0762
C -1.8651 -3.1146 0.3305
C -0.3807 -3.2684 0.0473
N 0.2448 -1.9865 -0.2634
C 0.6022 -1.1732 0.7955
O 0.1685 -1.3477 1.9234
N 1.4623 -0.1591 0.4610
C 1.6195 0.9506 1.3899
C 2.7772 1.8699 0.9277
C 2.1705 3.2709 0.8984
C 2.8183 4.3603 0.0655
C 2.0336 5.6595 0.2694
C 0.5404 5.4927 -0.0206
C -0.0878 4.3315 0.7548
C 0.6932 3.0396 0.5430
S 0.6033 2.5192 -1.2252
C -1.0543 1.8144 -1.3071
C 0.3738 1.8668 1.4655
O -0.2783 -4.0553 -1.1275
H -3.3271 -7.4529 -0.2433
H -2.0539 -8.1532 -1.2548
H -1.7781 -7.9483 0.4985
H -1.4302 -3.9941 -2.8247
H -2.3370 -2.1873 -1.5656
H -3.5019 -3.4393 -1.1128
H -2.2089 -3.9643 0.9190
H -2.0685 -2.1994 0.8772
H 0.1564 -3.7702 0.8508
H 0.9114 -2.0574 -1.0165
H 1.4548 0.1232 -0.5086
H 1.8139 0.5115 2.3641
H 3.1130 1.5750 -0.0670
H 3.6364 1.8090 1.5934
H 2.1403 3.6368 1.9338
H 2.8191 4.0780 -0.9910
H 3.8603 4.4975 0.3609
H 2.1638 5.9814 1.3073
H 2.4417 6.4520 -0.3590
H 0.0137 6.4169 0.2218
H 0.4011 5.3167 -1.0885
H -0.0724 4.5520 1.8278
H -1.1360 4.2112 0.4727
H -1.7863 2.4875 -0.8656
H -1.1067 0.8400 -0.8252
H -1.2814 1.6993 -2.3645
H -0.5435 1.3273 1.2392
H 0.2723 2.2600 2.4810

## COC(=O)[C@H]1CC[C@H](NC(=O)N[C@@H]2C[C@@H]3CCCC[C@]3(SC)C2)O1, C17H28N2O4S

Rotational constants (GHz): 0.388, 0.102, 0.088

52
COC(=O)[C@H]1CC[C@H](NC(=O)N[C@@H]2C[C@@H]3CCCC[C@]3(SC)C2)O1 C17H28N2O4S
C -4.9215 2.2867 -3.2840
O -4.0723 1.2412 -2.7937
C -3.6374 0.3933 -3.7299
O -3.9525 0.4451 -4.8906
C -2.6685 -0.6098 -3.1295
C -2.3675 -1.8001 -4.0448
C -0.9142 -1.5666 -4.4711
C -0.3667 -0.7605 -3.3088
N -0.0487 -1.6312 -2.2010
C 0.5845 -1.1744 -1.0466
O 1.2645 -1.9270 -0.3652
N 0.3646 0.1341 -0.7675
C 0.8730 0.7945 0.4239
C 2.4165 0.8635 0.5215
C 2.7762 0.5199 1.9824
C 3.3190 -0.9099 2.0785
C 3.3565 -1.4415 3.5027
C 1.9514 -1.4275 4.0875
C 1.4150 -0.0001 4.1217
C 1.4481 0.6960 2.7611
S 1.2978 2.5123 2.9938
C -0.3153 2.6714 3.7787
C 0.4107 0.1951 1.7570
O -1.4359 0.1139 -2.9691
H -5.8132 1.8643 -3.7388
H -4.3916 2.8834 -4.0215
H -5.1766 2.8837 -2.4169
H -3.0327 -0.9214 -2.1506
H -2.4659 -2.7286 -3.4883
H -3.0449 -1.8185 -4.8935
H -0.8702 -0.9550 -5.3697
H -0.3637 -2.4880 -4.6485
H 0.4661 -0.1038 -3.5621
H 0.2646 -2.5584 -2.4371
H -0.3780 0.5836 -1.2787
H 0.4915 1.8112 0.3621
H 2.8699 0.1433 -0.1575
H 2.7616 1.8573 0.2407
H 3.5265 1.2061 2.3849
H 4.3156 -0.9205 1.6314
H 2.6978 -1.5661 1.4657
H 3.7655 -2.4528 3.5112
H 4.0131 -0.8232 4.1232
H 1.3037 -2.0681 3.4833
H 1.9450 -1.8337 5.1002
H 2.0267 0.5833 4.8150
H 0.3939 0.0129 4.5096
H -0.4817 3.7381 3.9108
H -1.1098 2.2725 3.1514
H -0.3357 2.1913 4.7539
H -0.6100 0.4818 2.0108
H 0.4553 -0.8933 1.7022

## COC(=O)[C@H]1CC[C@@H](NC(=O)N[C@H]2C[C@H]3CCCC[C@]3(SC)C2)O1, C17H28N2O4S

Rotational constants (GHz): 0.460, 0.093, 0.083

52
COC(=O)[C@H]1CC[C@@H](NC(=O)N[C@H]2C[C@H]3CCCC[C@]3(SC)C2)O1 C17H28N2O4S
C -2.3399 -4.4885 -4.0537
O -1.1976 -3.8823 -4.6720
C -0.7191 -2.8104 -4.0319
O -1.1850 -2.3823 -3.0037
C 0.4322 -2.1852 -4.8033
C -0.1044 -1.1200 -5.7626
C -0.2442 0.0757 -4.8257
C 0.8615 -0.1303 -3.7830
N 0.3990 0.1064 -2.4530
C 1.3183 0.4908 -1.4875
O 2.3994 0.9837 -1.7570
N 0.8818 0.2754 -0.2077
C 1.5684 0.9044 0.9039
C 1.0041 2.3088 1.2596
C 0.7874 2.2616 2.7684
C -0.1352 3.2640 3.4362
C -0.1483 2.9970 4.9442
C -0.4890 1.5437 5.2818
C 0.4126 0.5503 4.5466
C 0.3960 0.8008 3.0448
S -1.2808 0.5148 2.3341
C -1.5586 -1.2060 2.7862
C 1.4342 0.0669 2.1983
O 1.3081 -1.4947 -3.9510
H -2.0867 -4.8305 -3.0541
H -2.6068 -5.3234 -4.6904
H -3.1565 -3.7739 -3.9910
H 0.9839 -2.9766 -5.3058
H 0.6480 -0.9369 -6.5278
H -1.0348 -1.4064 -6.2491
H -1.2115 0.0650 -4.3262
H -0.1365 1.0305 -5.3334
H 1.7293 0.5038 -3.9360
H -0.3007 -0.5629 -2.1623
H -0.1079 0.1369 -0.0708
H 2.6080 0.9770 0.5983
H 0.0581 2.4644 0.7378
H 1.6805 3.1068 0.9583
H 1.7724 2.3658 3.2441
H -1.1446 3.1769 3.0277
H 0.2065 4.2817 3.2379
H 0.8430 3.2303 5.3452
H -0.8533 3.6648 5.4408
H -0.4017 1.3860 6.3579
H -1.5282 1.3457 5.0117
H 0.1306 -0.4763 4.7860
H 1.4476 0.6753 4.8829
H -1.7176 -1.3166 3.8562
H -2.4602 -1.5163 2.2631
H -0.7337 -1.8389 2.4657
H 2.3826 0.0742 2.7423
H 1.1894 -0.9708 1.9785